**Bond dissociation enthalpies (computed, isolated molecules, 298.15 K, from a machine-learned potential, ±2 kJ/mol)**

CS(=O)(=O)CCO

| bond | radicals formed | bond dissociation enthalpy (kJ/mol) |
| --- | --- | --- |
| C-S | methyl radical, [CH3] + O=[S](=O)CCO | 302 |
| C-S | C[S](=O)=O + [CH2]CO | 309 |
| C-C | [CH2]S(C)(=O)=O + [CH2]O | 382 |
| C-O | [CH2]CS(C)(=O)=O + hydroxyl radical, [OH] | 397 |
| C-H | [CH2]S(=O)(=O)CCO + hydrogen atom, [H] | 437 |
| C-H | CS(=O)(=O)[CH]CO + hydrogen atom, [H] | 423 |
| C-H | CS(=O)(=O)C[CH]O + hydrogen atom, [H] | 386 |
| O-H | CS(=O)(=O)CC[O] + hydrogen atom, [H] | 447 |

CS(=O)(=O)CCS

| bond | radicals formed | bond dissociation enthalpy (kJ/mol) |
| --- | --- | --- |
| C-S | methyl radical, [CH3] + O=[S](=O)CCS | 301 |
| C-S | C[S](=O)=O + [CH2]CS | 295 |
| C-C | [CH2]S(C)(=O)=O + [CH2]S | 360 |
| C-S | [CH2]CS(C)(=O)=O + sulfanyl radical, [SH] | 306 |
| C-H | [CH2]S(=O)(=O)CCS + hydrogen atom, [H] | 439 |
| C-H | CS(=O)(=O)[CH]CS + hydrogen atom, [H] | 413 |
| C-H | CS(=O)(=O)C[CH]S + hydrogen atom, [H] | 386 |
| S-H | CS(=O)(=O)CC[S] + hydrogen atom, [H] | 365 |

CS(=O)(=O)CCc1ccc(N)cc1

| bond | radicals formed | bond dissociation enthalpy (kJ/mol) |
| --- | --- | --- |
| C-S | methyl radical, [CH3] + Nc1ccc(CC[S](=O)=O)cc1 | 301 |
| C-S | C[S](=O)=O + [CH2]Cc1ccc(N)cc1 | 311 |
| C-C | [CH2]S(C)(=O)=O + [CH2]c1ccc(N)cc1 | 340 |
| C-C | [CH2]CS(C)(=O)=O + Nc1cc[c]cc1 | 436 |
| C-N | CS(=O)(=O)CCc1cc[c]cc1 + amino radical, [NH2] | 438 |
| C-H | [CH2]S(=O)(=O)CCc1ccc(N)cc1 + hydrogen atom, [H] | 437 |
| C-H | CS(=O)(=O)[CH]Cc1ccc(N)cc1 + hydrogen atom, [H] | 419 |
| C-H | CS(=O)(=O)C[CH]c1ccc(N)cc1 + hydrogen atom, [H] | 363 |
| C-H | CS(=O)(=O)CCc1[c]cc(N)cc1 + hydrogen atom, [H] | 469 |
| C-H | CS(=O)(=O)CCc1c[c]c(N)cc1 + hydrogen atom, [H] | 474 |
| N-H | CS(=O)(=O)CCc1ccc([NH])cc1 + hydrogen atom, [H] | 381 |

CS(=O)(=O)CCc1ccccc1

| bond | radicals formed | bond dissociation enthalpy (kJ/mol) |
| --- | --- | --- |
| C-S | methyl radical, [CH3] + O=[S](=O)CCc1ccccc1 | 301 |
| C-S | C[S](=O)=O + [CH2]Cc1ccccc1 | 308 |
| C-C | [CH2]S(C)(=O)=O + benzyl radical, [CH2]c1ccccc1 | 342 |
| C-C | [CH2]CS(C)(=O)=O + phenyl radical, [c]1ccccc1 | 431 |
| C-H | [CH2]S(=O)(=O)CCc1ccccc1 + hydrogen atom, [H] | 437 |
| C-H | CS(=O)(=O)[CH]Cc1ccccc1 + hydrogen atom, [H] | 420 |
| C-H | CS(=O)(=O)C[CH]c1ccccc1 + hydrogen atom, [H] | 367 |
| C-H | CS(=O)(=O)CCc1[c]cccc1 + hydrogen atom, [H] | 475 |
| C-H | CS(=O)(=O)CCc1c[c]ccc1 + hydrogen atom, [H] | 472 |
| C-H | CS(=O)(=O)CCc1cc[c]cc1 + hydrogen atom, [H] | 473 |

CS(=O)(=O)OCCC(F)(F)F

| bond | radicals formed | bond dissociation enthalpy (kJ/mol) |
| --- | --- | --- |
| C-S | methyl radical, [CH3] + O=[S](=O)OCCC(F)(F)F | 330 |
| O-S | C[S](=O)=O + [O]CCC(F)(F)F | 337 |
| C-O | CS([O])(=O)=O + [CH2]CC(F)(F)F | 363 |
| C-C | [CH2]OS(C)(=O)=O + [CH2]C(F)(F)F | 384 |
| C-C | [CH2]COS(C)(=O)=O + F[C](F)F | 420 |
| C-F | CS(=O)(=O)OCC[C](F)F + fluorine atom, [F] | 531 |
| C-H | [CH2]S(=O)(=O)OCCC(F)(F)F + hydrogen atom, [H] | 442 |
| C-H | CS(=O)(=O)O[CH]CC(F)(F)F + hydrogen atom, [H] | 415 |
| C-H | CS(=O)(=O)OC[CH]C(F)(F)F + hydrogen atom, [H] | 434 |

CS(=O)CCC(=O)O

| bond | radicals formed | bond dissociation enthalpy (kJ/mol) |
| --- | --- | --- |
| C-S | methyl radical, [CH3] + O=[S]CCC(=O)O | 227 |
| C-S | C[S]=O + [CH2]CC(=O)O | 226 |
| C-C | [CH2]S(C)=O + [CH2]C(=O)O | 360 |
| C-C | [CH2]CS(C)=O + O=[C]O | 382 |
| C-O | CS(=O)CC[C]=O + hydroxyl radical, [OH] | 459 |
| C-H | [CH2]S(=O)CCC(=O)O + hydrogen atom, [H] | 420 |
| C-H | CS(=O)[CH]CC(=O)O + hydrogen atom, [H] | 403 |
| C-H | CS(=O)C[CH]C(=O)O + hydrogen atom, [H] | 386 |
| O-H | CS(=O)CCC([O])=O + hydrogen atom, [H] | 461 |

CS(=O)CCC(C)(C)C

| bond | radicals formed | bond dissociation enthalpy (kJ/mol) |
| --- | --- | --- |
| C-S | methyl radical, [CH3] + CC(C)(C)CC[S]=O | 228 |
| C-S | C[S]=O + [CH2]CC(C)(C)C | 226 |
| C-C | [CH2]S(C)=O + [CH2]C(C)(C)C | 376 |
| C-C | [CH2]CS(C)=O + tert-butyl radical, C[C](C)C | 355 |
| C-C | C[C](C)CCS(C)=O + methyl radical, [CH3] | 364 |
| C-H | [CH2]S(=O)CCC(C)(C)C + hydrogen atom, [H] | 423 |
| C-H | CS(=O)[CH]CC(C)(C)C + hydrogen atom, [H] | 406 |
| C-H | CS(=O)C[CH]C(C)(C)C + hydrogen atom, [H] | 409 |
| C-H | [CH2]C(C)(C)CCS(C)=O + hydrogen atom, [H] | 426 |

CS(=O)CCC=O

| bond | radicals formed | bond dissociation enthalpy (kJ/mol) |
| --- | --- | --- |
| C-S | methyl radical, [CH3] + O=CCC[S]=O | 228 |
| C-S | C[S]=O + [CH2]CC=O | 228 |
| C-C | [CH2]S(C)=O + [CH2]C=O | 349 |
| C-C | [CH2]CS(C)=O + formyl radical, [CH]=O | 345 |
| C-H | [CH2]S(=O)CCC=O + hydrogen atom, [H] | 421 |
| C-H | CS(=O)[CH]CC=O + hydrogen atom, [H] | 412 |
| C-H | CS(=O)C[CH]C=O + hydrogen atom, [H] | 375 |
| C-H | CS(=O)CC[C]=O + hydrogen atom, [H] | 377 |